Computed geometry of CO/N=C\C=C\CC(=O)O, C6H9NO3 (gas phase, Å, at the energy minimum)

Rotational constants (GHz): 4.418, 0.403, 0.385

19
CO/N=C\C=C\CC(=O)O C6H9NO3
N -0.6663 -0.4999 -2.5173
H 0.7493 0.4686 -0.3883
H -0.6520 1.1591 -4.4340
C 0.6059 -0.2409 2.2517
O 0.4167 0.7745 4.3700
H 1.0699 1.5691 -4.2244
C -0.7535 -0.8298 -1.2798
H -0.9203 -1.4938 1.2768
C -0.1705 -0.7369 1.0787
H -1.4966 -1.5922 -1.0822
C 0.0178 -0.2967 -0.1710
H -0.2045 0.9478 5.0884
H 1.2219 0.6191 1.9936
H 1.2900 -1.0126 2.6178
H 0.5952 -0.0842 -4.6930
O 0.2988 0.4832 -2.7235
C -0.2776 0.1197 3.4178
O -1.4441 -0.1462 3.5273
C 0.3199 0.7921 -4.1085